Enthalpies of isomers, calculated (isolated molecules, 298.15 K):

C14H11NO3 (±3 kJ/mol)

isomer: relative enthalpy (kJ/mol)
C=C/C=C(\OC(C)=O)C(=O)c1ccc(C#N)cc1: 0
C=C/C=C(/C(=O)C(=O)OC)c1ccc(C#N)cc1: 38
O=C(Cc1ccccc1)c1cccc([N+](=O)[O-])c1: 155
O=C(C[N+](=O)[O-])c1cccc(-c2ccccc2)c1: 158
O=[N+]([O-])c1ccc(/C=C/c2cccc(O)c2)cc1: 184
O=[N+]([O-])c1ccc(-c2cccc(/C=C\O)c2)cc1: 190
C=C/C=C(/C(=O)C#CC)c1ccc([N+](=O)[O-])cc1: 411
C#CC/C(=C\C=C)C(=O)c1ccc([N+](=O)[O-])cc1: 431

C10H11NO6S (±3 kJ/mol)

CC(=O)OCNS(=O)(=O)c1cccc(C(=O)O)c1: 0
CC(=O)Oc1cccc(S(=O)(=O)NCC(=O)O)c1: 11
COC(=O)c1cccc(S(=O)(=O)NCC(=O)O)c1: 22
COC(=O)CNS(=O)(=O)c1cccc(C(=O)O)c1: 25
COC(=O)c1cc(C(=O)OC)nc(S(C)(=O)=O)c1: 94
CS(=O)(=O)[C@@H](Cc1ccc([N+](=O)[O-])cc1)C(=O)O: 291
CS(=O)(=O)CC(=O)[C@@H](O)c1ccc([N+](=O)[O-])cc1: 360
C#C[C@@H]1Oc2c[nH]c(S(=O)(=O)[C@@H](O)CCO)c2O1: 469

C6H9NO2 (±0.8 kJ/mol)

C=C(C)[C@@H]1C[C@H]1[N+](=O)[O-]: 0
C=C(C)[C@@H]1C[C@@H]1[N+](=O)[O-]: 10

C11H20N2O3 (±1.1 kJ/mol)

CC(=O)N[C@@H]1CC[C@@H]([N+](=O)[O-])C[C@H]1C(C)C: 0
CC(=O)N[C@@H]1CC[C@H]([N+](=O)[O-])C[C@@H]1C(C)C: 1
CC(=O)N[C@@H]1CC[C@@H]([N+](=O)[O-])C[C@@H]1C(C)C: 5
CC(=O)N[C@@H]1CC[C@H]([N+](=O)[O-])C[C@H]1C(C)C: 6

C17H20N2O (±1.3 kJ/mol)

C[C@@]1(C#N)CC[C@H](C#Cc2cccc(CN)c2)[C@@H]1CO: 0
C[C@@]1(C#N)CC[C@@H](C#Cc2cccc(CN)c2)[C@@H]1CO: 3
C[C@@]1(C#N)CC[C@@H](C#Cc2cccc(CN)c2)[C@H]1CO: 6
C[C@@]1(C#N)CC[C@H](C#Cc2cccc(CN)c2)[C@H]1CO: 9

C15H23NO5 (±4 kJ/mol)

COC(=O)[C@@]12CCOC[C@@H]1CC[C@@H]2NC(=O)[C@@H]1CCOC1: 0
O=C(O[C@@H]1CC[C@@H]2OCCC[C@H]21)[C@H]1N[C@H]2OCCC[C@H]2O1: 71

C7H8BClN4O5 (±1.2 kJ/mol)

NC(=O)OB(O)O/N=C\c1cc(C(N)=O)c(Cl)[nH]1: 0
NC(=O)OB(O)O/N=C/c1cc(C(N)=O)c(Cl)[nH]1: 9

C10H9N3 (±1 kJ/mol)

C(=N\c1cnc[nH]1)/c1ccccc1: 0
C(=N/c1cnc[nH]1)/c1ccccc1: 26